Calculated enthalpies of isomers of C11H15ClFN3OS (isolated molecules, 298.15 K, from a machine-learned potential, ±1.2 kJ/mol):

isomer,relative enthalpy (kJ/mol)
CC(=O)[C@H]1CC[C@H](Cl)[C@@H](SCc2n[nH]c(F)n2)C1,0
CC(=O)[C@H]1CC[C@@H](Cl)[C@@H](SCc2n[nH]c(F)n2)C1,2
CC(=O)[C@H]1CC[C@H](Cl)[C@H](SCc2n[nH]c(F)n2)C1,2
CC(=O)[C@H]1CC[C@@H](Cl)[C@H](SCc2n[nH]c(F)n2)C1,6